**Calculated conformers (isolated molecules, atoms numbered as in the SMILES, hydrogens last, ±0.4 kJ/mol)**

O=C1O[C@H](C2CC2)C[C@H]1c1ccccc1:

conformer	shape	energy above the lowest (kJ/mol)
1	O3-C4-C5-C6 82°; C8-C9-C10-C11 -76°	0.00
2	O3-C4-C5-C6 39°; C8-C9-C10-C11 -95°	0.85
3	O3-C4-C5-C6 148°; C8-C9-C10-C11 -103°	1.21
4	O3-C4-C5-C6 32°; C8-C9-C10-C11 -78°	1.64
5	O3-C4-C5-C6 34°; C8-C9-C10-C11 -174°	2.71

COc1nc(C=O)nnc1B(O)OCN:

conformer	shape	energy above the lowest (kJ/mol)
1	C1-O2-C3-N4 0°; N4-C5-C6-O7 -1°; N9-C10-B11-O12 1°; C10-B11-O12-H20 1°; C10-B11-O13-C14 -180°; hydrogen bond O12-H···N9 2.17 Å	0.00
2	C1-O2-C3-N4 -1°; N4-C5-C6-O7 0°; N9-C10-B11-O12 -155°; C10-B11-O12-H20 -8°; C10-B11-O13-C14 7°	14.84
3	C1-O2-C3-N4 -1°; N4-C5-C6-O7 1°; N9-C10-B11-O12 120°; C10-B11-O12-H20 172°; C10-B11-O13-C14 165°; hydrogen bond O12-H···N15 1.95 Å	26.02
4	C1-O2-C3-N4 0°; N4-C5-C6-O7 -179°; N9-C10-B11-O12 -73°; C10-B11-O12-H20 178°; C10-B11-O13-C14 -180°	43.28